# Conformers, computed (gas phase, atoms numbered as in the SMILES, hydrogens last, machine-learned potential, ±0.1 kcal/mol)

## COC(=O)COCOCCF

conformer: shape, energy above the lowest (kcal/mol)
1: C1-O2-C3-O4 -1°; O2-C3-C5-O6 173°; C3-C5-O6-C7 77°; C5-O6-C7-O8 68°; O6-C7-O8-C9 66°, 0.00
2: C1-O2-C3-O4 0°; O2-C3-C5-O6 177°; C3-C5-O6-C7 75°; C5-O6-C7-O8 65°; O6-C7-O8-C9 76°, 0.47
3: C1-O2-C3-O4 -2°; O2-C3-C5-O6 -33°; C3-C5-O6-C7 -82°; C5-O6-C7-O8 66°; O6-C7-O8-C9 76°, 0.87
4: C1-O2-C3-O4 1°; O2-C3-C5-O6 -162°; C3-C5-O6-C7 88°; C5-O6-C7-O8 -67°; O6-C7-O8-C9 -89°, 1.95
5: C1-O2-C3-O4 1°; O2-C3-C5-O6 178°; C3-C5-O6-C7 78°; C5-O6-C7-O8 -163°; O6-C7-O8-C9 69°, 2.06

## COC(=O)COCOCCN

1: C1-O2-C3-O4 -1°; O2-C3-C5-O6 166°; C3-C5-O6-C7 -90°; C5-O6-C7-O8 65°; O6-C7-O8-C9 74°, 0.00
2: C1-O2-C3-O4 2°; O2-C3-C5-O6 149°; C3-C5-O6-C7 -84°; C5-O6-C7-O8 64°; O6-C7-O8-C9 74°, 0.58
3: C1-O2-C3-O4 1°; O2-C3-C5-O6 31°; C3-C5-O6-C7 84°; C5-O6-C7-O8 -69°; O6-C7-O8-C9 -73°, 2.03
4: C1-O2-C3-O4 1°; O2-C3-C5-O6 -174°; C3-C5-O6-C7 -77°; C5-O6-C7-O8 -65°; O6-C7-O8-C9 -71°, 2.35
5: C1-O2-C3-O4 0°; O2-C3-C5-O6 -1°; C3-C5-O6-C7 80°; C5-O6-C7-O8 68°; O6-C7-O8-C9 67°, 2.66